**Deprotonation enthalpy by substituent, computed (isolated molecules, 298.15 K, from a machine-learned potential, ±0.5 kcal/mol)**

substituent,molecule,product,deprotonation enthalpy (kcal/mol)
tert-butyl,CSc1ccc(C(C)(C)C)[nH]1,CSc1ccc(C(C)(C)C)[n-]1,349.1
ethynyl,C#Cc1ccc(SC)[nH]1,C#Cc1ccc(SC)[n-]1,344.6
benzyl,CSc1ccc(Cc2ccccc2)[nH]1,CSc1ccc(Cc2ccccc2)[n-]1,347.8
fluoro,CSc1ccc(F)[nH]1,CSc1ccc(F)[n-]1,341.9
methoxy,COc1ccc(SC)[nH]1,COc1ccc(SC)[n-]1,349.2
carboxy,CSc1ccc(C(=O)O)[nH]1,CSc1ccc(C(=O)O)[n-]1,335.6
methylsulfonyl,CSc1ccc(S(C)(=O)=O)[nH]1,CSc1ccc(S(C)(=O)=O)[n-]1,332.6
dimethylamino,CSc1ccc(N(C)C)[nH]1,CSc1ccc(N(C)C)[n-]1,348.7
hydroxymethyl,CSc1ccc(CO)[nH]1,CSc1ccc(CO)[n-]1,344.1
acetyl,CSc1ccc(C(C)=O)[nH]1,CSc1ccc(C(C)=O)[n-]1,342.5
nitro,CSc1ccc([N+](=O)[O-])[nH]1,CSc1ccc([N+](=O)[O-])[n-]1,330.8
ethyl,CCc1ccc(SC)[nH]1,CCc1ccc(SC)[n-]1,348.6
chloro,CSc1ccc(Cl)[nH]1,CSc1ccc(Cl)[n-]1,341.6
isopropyl,CSc1ccc(C(C)C)[nH]1,CSc1ccc(C(C)C)[n-]1,350.2
methylthio,CSc1ccc(SC)[nH]1,CSc1ccc(SC)[n-]1,345.0
cyclopropyl,CSc1ccc(C2CC2)[nH]1,CSc1ccc(C2CC2)[n-]1,350.7
cyano,CSc1ccc(C#N)[nH]1,CSc1ccc(C#N)[n-]1,334.0
formyl,CSc1ccc(C=O)[nH]1,CSc1ccc(C=O)[n-]1,340.0
H,CSc1ccc[nH]1,CSc1ccc[n-]1,352.3
bromo,CSc1ccc(Br)[nH]1,CSc1ccc(Br)[n-]1,340.8